**Bond lengths and angles (computed, isolated molecules, atoms numbered as in the SMILES, hydrogens last)**

O=C(O)[C@@]12CC[C@@H]1CC[C@H](F)CS2

{"bond": "O1=C2", "length_angstrom": 1.208}
{"bond": "C2-O3", "length_angstrom": 1.345}
{"bond": "C2-C4", "length_angstrom": 1.500}
{"bond": "C4-C5", "length_angstrom": 1.549}
{"bond": "C5-C6", "length_angstrom": 1.542}
{"bond": "C6-C7", "length_angstrom": 1.546}
{"bond": "C7-C8", "length_angstrom": 1.514}
{"bond": "C8-C9", "length_angstrom": 1.531}
{"bond": "C9-C10", "length_angstrom": 1.517}
{"bond": "C10-F11", "length_angstrom": 1.395}
{"bond": "C10-C12", "length_angstrom": 1.515}
{"bond": "C12-S13", "length_angstrom": 1.809}
{"bond": "C7-C4", "length_angstrom": 1.556}
{"bond": "S13-C4", "length_angstrom": 1.809}

{"angle": "O1-C2-O3", "value_degrees": 122.6}
{"angle": "O1-C2-C4", "value_degrees": 124.6}
{"angle": "O3-C2-C4", "value_degrees": 112.8}
{"angle": "C2-C4-C5", "value_degrees": 117.1}
{"angle": "C2-C4-C7", "value_degrees": 116.3}
{"angle": "C2-C4-S13", "value_degrees": 108.6}
{"angle": "C5-C4-C7", "value_degrees": 89.2}
{"angle": "C5-C4-S13", "value_degrees": 109.5}
{"angle": "C7-C4-S13", "value_degrees": 115.1}
{"angle": "C4-C5-C6", "value_degrees": 89.0}
{"angle": "C5-C6-C7", "value_degrees": 89.8}
{"angle": "C6-C7-C8", "value_degrees": 117.1}
{"angle": "C6-C7-C4", "value_degrees": 88.6}
{"angle": "C8-C7-C4", "value_degrees": 119.9}

O=C(O)[C@@]12CC[C@H]1CC[C@H](F)CS2

{"bond": "O1=C2", "length_angstrom": 1.205}
{"bond": "C2-O3", "length_angstrom": 1.348}
{"bond": "C2-C4", "length_angstrom": 1.516}
{"bond": "C4-C5", "length_angstrom": 1.549}
{"bond": "C5-C6", "length_angstrom": 1.544}
{"bond": "C6-C7", "length_angstrom": 1.542}
{"bond": "C7-C8", "length_angstrom": 1.511}
{"bond": "C8-C9", "length_angstrom": 1.529}
{"bond": "C9-C10", "length_angstrom": 1.520}
{"bond": "C10-F11", "length_angstrom": 1.403}
{"bond": "C10-C12", "length_angstrom": 1.527}
{"bond": "C12-S13", "length_angstrom": 1.811}
{"bond": "C7-C4", "length_angstrom": 1.553}
{"bond": "S13-C4", "length_angstrom": 1.816}

{"angle": "O1-C2-O3", "value_degrees": 121.9}
{"angle": "O1-C2-C4", "value_degrees": 126.6}
{"angle": "O3-C2-C4", "value_degrees": 111.4}
{"angle": "C2-C4-C5", "value_degrees": 112.1}
{"angle": "C2-C4-C7", "value_degrees": 115.5}
{"angle": "C2-C4-S13", "value_degrees": 105.2}
{"angle": "C5-C4-C7", "value_degrees": 87.3}
{"angle": "C5-C4-S13", "value_degrees": 119.3}
{"angle": "C7-C4-S13", "value_degrees": 117.2}
{"angle": "C4-C5-C6", "value_degrees": 87.5}
{"angle": "C5-C6-C7", "value_degrees": 87.8}
{"angle": "C6-C7-C8", "value_degrees": 122.4}
{"angle": "C6-C7-C4", "value_degrees": 87.4}
{"angle": "C8-C7-C4", "value_degrees": 122.0}

O=C(O)[C@@]12CC[C@@H]3OCCC[C@@]31[C@@H](O)CS2

{"bond": "O1=C2", "length_angstrom": 1.211}
{"bond": "C2-O3", "length_angstrom": 1.342}
{"bond": "C2-C4", "length_angstrom": 1.527}
{"bond": "C4-C5", "length_angstrom": 1.529}
{"bond": "C5-C6", "length_angstrom": 1.554}
{"bond": "C6-C7", "length_angstrom": 1.564}
{"bond": "C7-O8", "length_angstrom": 1.412}
{"bond": "O8-C9", "length_angstrom": 1.415}
{"bond": "C9-C10", "length_angstrom": 1.514}
{"bond": "C10-C11", "length_angstrom": 1.525}
{"bond": "C11-C12", "length_angstrom": 1.548}
{"bond": "C12-C13", "length_angstrom": 1.542}
{"bond": "C13-O14", "length_angstrom": 1.401}
{"bond": "C13-C15", "length_angstrom": 1.565}
{"bond": "C15-S16", "length_angstrom": 1.838}
{"bond": "C12-C4", "length_angstrom": 1.544}
{"bond": "S16-C4", "length_angstrom": 1.815}
{"bond": "C12-C7", "length_angstrom": 1.535}

{"angle": "O1-C2-O3", "value_degrees": 120.6}
{"angle": "O1-C2-C4", "value_degrees": 127.5}
{"angle": "O3-C2-C4", "value_degrees": 111.8}
{"angle": "C2-C4-C5", "value_degrees": 108.4}
{"angle": "C2-C4-C12", "value_degrees": 115.0}
{"angle": "C2-C4-S16", "value_degrees": 103.0}
{"angle": "C5-C4-C12", "value_degrees": 103.3}
{"angle": "C5-C4-S16", "value_degrees": 124.0}
{"angle": "C12-C4-S16", "value_degrees": 103.7}
{"angle": "C4-C5-C6", "value_degrees": 101.0}
{"angle": "C5-C6-C7", "value_degrees": 107.7}
{"angle": "C6-C7-O8", "value_degrees": 114.2}
{"angle": "C6-C7-C12", "value_degrees": 103.0}
{"angle": "O8-C7-C12", "value_degrees": 116.4}